A relaxed molecule, calculated positions (Å). Atoms in the order of the SMILES, hydrogens last

{"atoms": ["F", "C", "F", "C", "O", "C", "C", "C", "C", "H", "H", "H", "H", "H", "H", "H", "H", "H", "H"],
 "positions": [[0.463, -2.146, -2.932], [0.172, -0.827, -3.032], [-0.545, -0.657, -4.175], [-0.666, -0.385, -1.864], [0.157, -0.383, -0.731], [-0.574, -0.094, 0.448], [0.35, -0.124, 1.62], [1.164, 1.096, 1.929], [0.006, 0.723, 2.812], [1.108, -0.279, -3.12], [-1.062, 0.615, -2.075], [-1.505, -1.081, -1.757], [-1.378, -0.829, 0.565], [-1.036, 0.9, 0.366], [0.809, -1.083, 1.814], [2.161, 0.954, 2.313], [1.043, 1.947, 1.276], [0.218, 0.325, 3.792], [-0.887, 1.329, 2.753]]}

Bonds of each atom but hydrogen, with their lengths:
F1: C2 1.354
C2: F1 1.354, F3 1.360, C4 1.504, H10 1.088
F3: C2 1.360
C4: C2 1.504, O5 1.400, H11 1.096, H12 1.095
O5: C4 1.400, C6 1.417
C6: O5 1.417, C7 1.493, H13 1.096, H14 1.099
C7: C6 1.493, C8 1.499, C9 1.502, H15 1.081
C8: C7 1.499, C9 1.503, H16 1.078, H17 1.079
C9: C7 1.502, C8 1.503, H18 1.079, H19 1.081

SMILES: FC(F)COCC1CC1